Computed vibrations (gas phase, harmonic):

CN(C)C(=O)CCc1ccccc1, C11H15NO

Vibrational wavenumbers, cm⁻¹: 47, 64, 67, 84, 108, 113, 148, 194, 245, 316, 360, 365, 413, 434, 461, 501, 563, 587, 628, 698, 714, 759, 769, 783, 865, 909, 942, 972, 991, 1000, 1007, 1019, 1033, 1050, 1081, 1099, 1128, 1145, 1172, 1176, 1199, 1203, 1228, 1243, 1298, 1328, 1344, 1365, 1368, 1436, 1442, 1478, 1486, 1489, 1497, 1499, 1503, 1518, 1533, 1552, 1631, 1653, 1704, 3018, 3023, 3055, 3077, 3091, 3099, 3107, 3132, 3165, 3172, 3176, 3184, 3186, 3193, 3205
Zero-point energy: 633.4 kJ/mol
Entropy at 298.15 K (vibrations below 60 cm^-1 counted as 60): 475.6 J/(mol K)
Rotational constants (GHz): 1.254, 0.636, 0.548

CN(C)c1nc(-c2ccccc2)cs1, C11H12N2S

Vibrational wavenumbers, cm⁻¹: 27, 56, 93, 100, 142, 165, 182, 233, 262, 285, 302, 363, 406, 409, 467, 496, 560, 598, 627, 655, 682, 694, 714, 735, 786, 854, 859, 909, 935, 962, 990, 1005, 1017, 1048, 1079, 1087, 1100, 1128, 1167, 1172, 1175, 1198, 1222, 1294, 1316, 1345, 1371, 1378, 1447, 1466, 1479, 1491, 1502, 1507, 1515, 1521, 1568, 1596, 1630, 1654, 2996, 3009, 3093, 3108, 3137, 3166, 3177, 3184, 3194, 3205, 3214, 3261
Zero-point energy: 548.9 kJ/mol
Entropy at 298.15 K (vibrations below 60 cm^-1 counted as 60): 473.8 J/(mol K)
Rotational constants (GHz): 1.537, 0.330, 0.275

CN(C)[C@H]1C[C@H]1/C=C/C(C)(C)C, C11H21N

Vibrational wavenumbers, cm⁻¹: 28, 58, 76, 105, 146, 189, 230, 238, 251, 256, 283, 286, 305, 324, 334, 356, 367, 384, 437, 461, 514, 525, 618, 763, 776, 848, 856, 881, 941, 944, 948, 960, 960, 1001, 1029, 1038, 1050, 1051, 1057, 1069, 1125, 1129, 1138, 1171, 1201, 1219, 1244, 1246, 1262, 1294, 1312, 1323, 1332, 1395, 1395, 1401, 1417, 1428, 1440, 1467, 1485, 1490, 1491, 1493, 1495, 1503, 1506, 1509, 1510, 1520, 1525, 1715, 2942, 2946, 3022, 3024, 3030, 3039, 3075, 3077, 3097, 3100, 3104, 3106, 3106, 3109, 3110, 3125, 3126, 3142, 3161, 3181, 3238
Zero-point energy: 789.4 kJ/mol
Entropy at 298.15 K (vibrations below 60 cm^-1 counted as 60): 490.7 J/(mol K)
Rotational constants (GHz): 1.729, 0.423, 0.387